Reaction energies, computed (isolated molecules, 298.15 K, from a machine-learned potential, ±3 kJ/mol)

reaction: heat of reaction (kJ/mol)
CCC(C)(N)C#N + water, O = CCC(C)(N)C(N)=O: -82.4
CCC(C)(N)C#N + methane, C = acetonitrile, CC#N + CCC(C)N: 16.6
CCC(C)(N)C#N + chlorine, ClCl = CCC(N)(C#N)CCl + hydrogen chloride, Cl: -112.1
CCC(C)(N)C#N + chlorine, ClCl = CC(Cl)C(C)(N)C#N + hydrogen chloride, Cl: -123.8
CCC(N)(C#N)CCN + methane, C = propane, CCC + N#CC(N)CCN: 25.0
CCC(N)(C#N)CCN + water, O = CCC(N)(CCN)C(N)=O: -84.7
CCC(N)(C#N)CCN + methane, C = CCC(C)(N)C#N + ethylamine, CCN: 14.0
CCC(N)(C#N)CCN + chlorine, ClCl = CCC(N)(C#N)CC(N)Cl + hydrogen chloride, Cl: -132.6
CCCC(N)(C#N)OC + water, O = CCCC(N)(OC)C(N)=O: -89.1
CCCC(N)(C#N)OC + chlorine, ClCl = CCC(Cl)C(N)(C#N)OC + hydrogen chloride, Cl: -120.0
CCCC(N)(C#N)OC + methane, C = propane, CCC + COC(C)(N)C#N: 12.3
CCCC(N)(C#N)OC + chlorine, ClCl = COC(N)(C#N)CC(C)Cl + hydrogen chloride, Cl: -122.0
CN(C)C(N)(C#N)CN + chlorine, ClCl = CN(CCl)C(N)(C#N)CN + hydrogen chloride, Cl: -130.1
CN(C)C(N)(C#N)CN + methane, C = ethylamine, CCN + CN(C)C(N)C#N: 26.5
CN(C)C(N)(C#N)CN + chlorine, ClCl = CN(C)C(N)(C#N)C(N)Cl + hydrogen chloride, Cl: -136.1
CN(C)C(N)(C#N)CN + methane, C = acetonitrile, CC#N + CN(C)C(N)CN: 8.1
COC(=O)C(C)(N)C#N + chlorine, ClCl = COC(=O)C(N)(C#N)CCl + hydrogen chloride, Cl: -111.2
COC(=O)C(C)(N)C#N + water, O = CC(N)(C#N)C(=O)O + methanol, CO: 24.2
COC(=O)C(C)(N)C#N + chlorine, ClCl = CC(N)(C#N)C(=O)OCCl + hydrogen chloride, Cl: -114.8
COC(=O)C(C)(N)C#N + water, O = COC(=O)C(C)(N)C(N)=O: -95.5
COC(=O)CC(N)C#N + chlorine, ClCl = N#CC(N)CC(=O)OCCl + hydrogen chloride, Cl: -113.8
COC(=O)CC(N)C#N + water, O = methanol, CO + N#CC(N)CC(=O)O: 22.1
COC(=O)CC(N)C#N + methane, C = CC(N)C#N + methyl acetate, COC(C)=O: 8.3
COC(=O)CC(N)C#N + water, O = COC(=O)CC(N)C(N)=O: -92.2